# Computed reaction enthalpies from bond strengths (isolated molecules, 298.15 K, bond dissociation enthalpies in kcal/mol, ±0.5 kcal/mol)

COC(=O)C(=O)C(=O)[SiH3] + ClCl → O=C([SiH3])C(=O)Cl + COC(=O)Cl
Broken: C-C in COC(=O)C(=O)C(=O)[SiH3] 71.9, Cl-Cl in ClCl 57.8
Formed: C-Cl in O=C([SiH3])C(=O)Cl 76.6, C-Cl in COC(=O)Cl 86.0
ΔH = 129.7 - 162.6 = -32.9 kcal/mol